# Calculated vibrations (gas phase, harmonic)

## COC(=O)[C@H]1C(=O)N[C@H]1Cc1ccccc1, C12H13NO3

Vibrational wavenumbers, cm⁻¹: 21, 43, 50, 75, 110, 118, 142, 160, 192, 227, 261, 320, 353, 381, 394, 414, 436, 503, 510, 589, 604, 629, 712, 733, 738, 776, 788, 836, 863, 866, 920, 935, 968, 992, 1001, 1008, 1009, 1019, 1051, 1069, 1100, 1142, 1153, 1173, 1184, 1191, 1202, 1205, 1220, 1230, 1241, 1283, 1328, 1337, 1364, 1390, 1400, 1418, 1479, 1486, 1496, 1497, 1505, 1534, 1632, 1654, 1785, 1866, 3038, 3053, 3066, 3123, 3139, 3149, 3165, 3178, 3184, 3188, 3195, 3207, 3623
Zero-point energy: 614 kJ/mol
Entropy at 298.15 K (vibrations below 60 cm^-1 counted as 60): 508.9 J/(mol K)
Rotational constants (GHz): 0.851, 0.402, 0.306

## COC(=O)[C@H]1C(=O)N[C@@H]1Oc1ccccc1, C11H11NO4

Vibrational wavenumbers, cm⁻¹: 26, 40, 45, 63, 93, 146, 151, 161, 204, 223, 273, 320, 325, 413, 420, 433, 499, 512, 532, 605, 612, 623, 693, 706, 766, 770, 818, 842, 849, 910, 924, 982, 984, 1000, 1013, 1015, 1044, 1053, 1083, 1099, 1111, 1158, 1172, 1181, 1185, 1203, 1211, 1236, 1272, 1311, 1330, 1363, 1369, 1407, 1414, 1481, 1492, 1498, 1506, 1535, 1638, 1653, 1781, 1878, 3070, 3095, 3132, 3155, 3186, 3188, 3193, 3205, 3210, 3215, 3631
Zero-point energy: 550 kJ/mol
Entropy at 298.15 K (vibrations below 60 cm^-1 counted as 60): 507.5 J/(mol K)
Rotational constants (GHz): 0.872, 0.341, 0.265

## COC(=O)[C@H]1C(=O)N[C@@H]1c1ccc(N)cc1, C11H12N2O3

Vibrational wavenumbers, cm⁻¹: 26, 32, 41, 61, 94, 151, 152, 176, 201, 206, 286, 295, 314, 351, 396, 413, 421, 430, 496, 540, 572, 604, 617, 647, 687, 737, 755, 812, 820, 833, 845, 867, 939, 953, 976, 978, 992, 1016, 1034, 1086, 1095, 1145, 1158, 1184, 1186, 1195, 1204, 1229, 1244, 1272, 1309, 1315, 1356, 1366, 1391, 1410, 1477, 1480, 1497, 1507, 1562, 1635, 1658, 1676, 1787, 1861, 3068, 3087, 3134, 3152, 3168, 3171, 3184, 3185, 3188, 3571, 3617, 3674
Zero-point energy: 582 kJ/mol
Entropy at 298.15 K (vibrations below 60 cm^-1 counted as 60): 516.4 J/(mol K)
Rotational constants (GHz): 1.033, 0.268, 0.238

## COC(=O)[C@H]1C(=O)N[C@H]1c1ccco1, C9H9NO4

Vibrational wavenumbers, cm⁻¹: 37, 42, 56, 65, 112, 132, 155, 205, 228, 285, 349, 353, 404, 451, 528, 599, 609, 662, 694, 728, 754, 796, 826, 841, 883, 895, 899, 910, 976, 1004, 1024, 1043, 1084, 1105, 1147, 1175, 1183, 1185, 1220, 1236, 1261, 1275, 1299, 1325, 1379, 1390, 1449, 1478, 1497, 1505, 1545, 1640, 1796, 1871, 3066, 3075, 3141, 3151, 3184, 3261, 3272, 3295, 3618
Zero-point energy: 458 kJ/mol
Entropy at 298.15 K (vibrations below 60 cm^-1 counted as 60): 476.3 J/(mol K)
Rotational constants (GHz): 1.005, 0.616, 0.489